Electron affinities of radicals, computed (isolated molecules, 298.15 K, machine-learned potential, ±0.5 kcal/mol)

radical,anion,electron affinity (kcal/mol)
N#C[CH]CCCCC(F)(F)F,N#C[CH-]CCCCC(F)(F)F,37.5
COC(O)[CH]S(C)=O,COC(O)[CH-]S(C)=O,48.0
[CH2]S(=O)CC(O)OC,[CH2-]S(=O)CC(O)OC,50.2
[CH2]C(=O)SCc1ccccc1,[CH2-]C(=O)SCc1ccccc1,53.3
[O]c1cc2ccccc2o1,[O-]c1cc2ccccc2o1,53.9
[CH2]C(=O)c1ccccc1C#N,[CH2-]C(=O)c1ccccc1C#N,54.9
[N-]=[N+]=NC(=O)[CH]Cl,[N-]=[N+]=NC(=O)[CH-]Cl,55.8
COC(=O)[C](c1cocn1)C(F)(F)F,COC(=O)[C-](c1cocn1)C(F)(F)F,60.2
COC([O])CS(C)=O,COC([O-])CS(C)=O,68.2